Conformers, calculated (gas phase, atoms numbered as in the SMILES, hydrogens last, machine-learned potential, ±0.1 kcal/mol)

CC(=O)Cc1nccc(CCl)n1

conformer  shape                                                     relative energy (kcal/mol)
1          C1-C2-C4-C5 37°; C2-C4-C5-N6 -103°; C8-C9-C10-Cl11 4°     0.00
2          C1-C2-C4-C5 -179°; C2-C4-C5-N6 -92°; C8-C9-C10-Cl11 -62°  0.22
3          C1-C2-C4-C5 34°; C2-C4-C5-N6 83°; C8-C9-C10-Cl11 -87°     0.68
4          C1-C2-C4-C5 34°; C2-C4-C5-N6 81°; C8-C9-C10-Cl11 -68°     0.69

C=C[C@@H](C[C@H](C=C)c1ccc(N)cc1)C(=O)O

conformer  shape                                                                                     relative energy (kcal/mol)
1          C1-C2-C3-C4 121°; C2-C3-C4-C5 -179°; C3-C4-C5-C6 179°; C4-C5-C6-C7 112°; C4-C5-C8-C9 59°  0.00
2          C1-C2-C3-C4 113°; C2-C3-C4-C5 -68°; C3-C4-C5-C6 -64°; C4-C5-C6-C7 119°; C4-C5-C8-C9 56°   0.43
3          C1-C2-C3-C4 121°; C2-C3-C4-C5 -66°; C3-C4-C5-C6 -64°; C4-C5-C6-C7 117°; C4-C5-C8-C9 61°   0.69
4          C1-C2-C3-C4 117°; C2-C3-C4-C5 -72°; C3-C4-C5-C6 -71°; C4-C5-C6-C7 -10°; C4-C5-C8-C9 76°   0.99
5          C1-C2-C3-C4 96°; C2-C3-C4-C5 50°; C3-C4-C5-C6 -177°; C4-C5-C6-C7 112°; C4-C5-C8-C9 -121°  1.44

O=C(OCSc1c[nH]cn1)[C@@H]1CCC[C@@H]2CCO[C@@H]3CNCO[C@]231

conformer  shape                                                                                                                     relative energy (kcal/mol)
1          O1-C2-O3-C4 -2°; C2-O3-C4-S5 92°; O3-C4-S5-C6 -97°; C4-S5-C6-C7 124°; O1-C2-C11-C12 55°; hydrogen bond N21-H···O1 2.12 Å  0.00
2          O1-C2-O3-C4 8°; C2-O3-C4-S5 79°; O3-C4-S5-C6 73°; C4-S5-C6-C7 -123°; O1-C2-C11-C12 -134°                                  2.89
3          O1-C2-O3-C4 1°; C2-O3-C4-S5 -177°; O3-C4-S5-C6 -67°; C4-S5-C6-C7 -41°; O1-C2-C11-C12 -127°                                6.93
4          O1-C2-O3-C4 0°; C2-O3-C4-S5 75°; O3-C4-S5-C6 83°; C4-S5-C6-C7 162°; O1-C2-C11-C12 30°                                     7.29
5          O1-C2-O3-C4 9°; C2-O3-C4-S5 163°; O3-C4-S5-C6 -63°; C4-S5-C6-C7 120°; O1-C2-C11-C12 -131°                                 8.04

O=C(OCSc1c[nH]cn1)[C@@H]1CCC[C@@H]2CCO[C@H]3CNCO[C@@]231

conformer  shape                                                                                                                     relative energy (kcal/mol)
1          O1-C2-O3-C4 6°; C2-O3-C4-S5 86°; O3-C4-S5-C6 67°; C4-S5-C6-C7 -61°; O1-C2-C11-C12 49°                                     0.00
2          O1-C2-O3-C4 1°; C2-O3-C4-S5 95°; O3-C4-S5-C6 -95°; C4-S5-C6-C7 -70°; O1-C2-C11-C12 36°; hydrogen bond N21-H···N10 2.15 Å  2.16
3          O1-C2-O3-C4 0°; C2-O3-C4-S5 106°; O3-C4-S5-C6 -103°; C4-S5-C6-C7 14°; O1-C2-C11-C12 37°                                   3.03
4          O1-C2-O3-C4 6°; C2-O3-C4-S5 80°; O3-C4-S5-C6 69°; C4-S5-C6-C7 106°; O1-C2-C11-C12 -136°                                   4.89
5          O1-C2-O3-C4 -166°; C2-O3-C4-S5 98°; O3-C4-S5-C6 -68°; C4-S5-C6-C7 106°; O1-C2-C11-C12 33°                                 5.10

O=C(OCSc1c[nH]cn1)[C@@H]1CCC[C@H]2CCO[C@@H]3CNCO[C@@]231

conformer  shape                                                                                         relative energy (kcal/mol)
1          O1-C2-O3-C4 3°; C2-O3-C4-S5 -80°; O3-C4-S5-C6 -77°; C4-S5-C6-C7 128°; O1-C2-C11-C12 35°       0.00
2          O1-C2-O3-C4 5°; C2-O3-C4-S5 -81°; O3-C4-S5-C6 -78°; C4-S5-C6-C7 130°; O1-C2-C11-C12 35°       2.55
3          O1-C2-O3-C4 5°; C2-O3-C4-S5 169°; O3-C4-S5-C6 -83°; C4-S5-C6-C7 128°; O1-C2-C11-C12 31°       2.89
4          O1-C2-O3-C4 10°; C2-O3-C4-S5 177°; O3-C4-S5-C6 176°; C4-S5-C6-C7 120°; O1-C2-C11-C12 32°      3.83
5          O1-C2-O3-C4 -10°; C2-O3-C4-S5 -167°; O3-C4-S5-C6 -74°; C4-S5-C6-C7 130°; O1-C2-C11-C12 -136°  3.85

COCC(C)(C)F

conformer  shape                                relative energy (kcal/mol)
1          C1-O2-C3-C4 180°; O2-C3-C4-C5 64°    0.00
2          C1-O2-C3-C4 -176°; O2-C3-C4-C5 -48°  0.91
3          C1-O2-C3-C4 -107°; O2-C3-C4-C5 178°  3.04